Reaction enthalpies from bond strengths, computed (isolated molecules, 298.15 K, bond dissociation enthalpies in kJ/mol, from a machine-learned potential, ±2 kJ/mol)

CN(C)c1cnc(N)cn1 + hydrogen chloride (Cl) → CN(C)c1cnc(N)c(Cl)n1 + hydrogen ([H][H]): ΔH 50 kJ/mol
  broken: C-H in CN(C)c1cnc(N)cn1 442, Cl-H in hydrogen chloride (Cl) 431
  formed: C-Cl in CN(C)c1cnc(N)c(Cl)n1 388, H-H in hydrogen ([H][H]) 435

CN(C)c1cnc(S)cn1 + chlorine (ClCl) → hydrogen chloride (Cl) + CN(C)c1cnc(S)c(Cl)n1: ΔH -129 kJ/mol
  broken: H-C in CN(C)c1cnc(S)cn1 447, Cl-Cl in chlorine (ClCl) 242
  formed: H-Cl in hydrogen chloride (Cl) 431, C-Cl in CN(C)c1cnc(S)c(Cl)n1 387

CN(C)c1cnc([N+](=O)[O-])cn1 + hydrogen bromide (Br) → O=[N+]([O-])c1cnc(Br)cn1 + dimethylamine (CNC): ΔH 70 kJ/mol
  broken: C-N in CN(C)c1cnc([N+](=O)[O-])cn1 422, Br-H in hydrogen bromide (Br) 365
  formed: C-Br in O=[N+]([O-])c1cnc(Br)cn1 324, N-H in dimethylamine (CNC) 393